Enthalpies of isomers, computed (gas phase, 298.15 K)

C17H25N3S (±4 kJ/mol)

| isomer | relative enthalpy (kJ/mol) |
| --- | --- |
| C(#C[C@@H]1CCCCN1)[C@H]1CCS[C@@H](CCn2ccnc2)C1 | 154.2 |
| C[C@@H](c1cnccn1)[C@@H]1CSC[C@@H]2N[C@H]3CCC[C@H]3C[C@@H]12 | 0.0 |

C8H9BO5 (±1 kJ/mol)

| isomer | relative enthalpy (kJ/mol) |
| --- | --- |
| O=C(/C=C/B(O)O)OCc1ccco1 | 13.9 |
| O=C(/C=C\B(O)O)OCc1ccco1 | 0.0 |

C7H11NO (±0.8 kJ/mol)

| isomer | relative enthalpy (kJ/mol) |
| --- | --- |
| C=CCC/C(C=O)=N\C | 0.0 |
| C=CCC/C(C=O)=N/C | 19.4 |

C11H22N2O2 (±1 kJ/mol)

| isomer | relative enthalpy (kJ/mol) |
| --- | --- |
| C[C@@H]([C@@H]1CNC[C@@H]([N+](=O)[O-])C1)C(C)(C)C | 2.5 |
| C[C@@H]([C@H]1CNC[C@H]([N+](=O)[O-])C1)C(C)(C)C | 0.0 |
| C[C@@H]([C@@H]1CNC[C@H]([N+](=O)[O-])C1)C(C)(C)C | 4.6 |
| C[C@@H]([C@H]1CNC[C@@H]([N+](=O)[O-])C1)C(C)(C)C | 3.8 |

C5H7NO2 (±0.8 kJ/mol)

| isomer | relative enthalpy (kJ/mol) |
| --- | --- |
| O=CN1C[C@@H]1[C@H]1CO1 | 0.5 |
| O=CN1C[C@@H]1[C@@H]1CO1 | 0.0 |

C11H16N6O3S (±1.3 kJ/mol)

| isomer | relative enthalpy (kJ/mol) |
| --- | --- |
| CO[C@@H]1CCN(C(N)=O)[C@@H]2[C@H](C1)[C@@H]2NC(=O)c1nnsn1 | 0.0 |
| CO[C@@H]1CCN(C(N)=O)[C@@H]2[C@@H](C1)[C@H]2NC(=O)c1nnsn1 | 43.7 |
| CO[C@@H]1CCN(C(N)=O)[C@H]2[C@@H](C1)[C@H]2NC(=O)c1nnsn1 | 0.6 |
| CO[C@@H]1CCN(C(N)=O)[C@@H]2[C@@H](C1)[C@@H]2NC(=O)c1nnsn1 | 44.7 |